# Effects of one substituent (calculated, isolated molecules, 298.15 K, ±2 kJ/mol)

## Bond dissociation enthalpy

| substituent | molecule | product | bond dissociation enthalpy (kJ/mol) |
| --- | --- | --- | --- |
| hydroxymethyl | CCc1ccc(CO)cc1 | CCc1c[c]c(CO)cc1 + [H] | 470.9 |
| chloro | CCc1ccc(Cl)cc1 | CCc1c[c]c(Cl)cc1 + [H] | 478.0 |
| bromo | CCc1ccc(Br)cc1 | CCc1c[c]c(Br)cc1 + [H] | 476.3 |
| amino | CCc1ccc(N)cc1 | CCc1c[c]c(N)cc1 + [H] | 472.7 |
| hydroxy | CCc1ccc(O)cc1 | CCc1c[c]c(O)cc1 + [H] | 472.9 |
| acetamido | CCc1ccc(NC(C)=O)cc1 | CCc1c[c]c(NC(C)=O)cc1 + [H] | 471.5 |
| cyclopropyl | CCc1ccc(C2CC2)cc1 | CCc1c[c]c(C2CC2)cc1 + [H] | 468.0 |
| mercapto | CCc1ccc(S)cc1 | CCc1c[c]c(S)cc1 + [H] | 471.3 |
| methylthio | CCc1ccc(SC)cc1 | CCc1c[c]c(SC)cc1 + [H] | 468.5 |
| nitro | CCc1ccc([N+](=O)[O-])cc1 | CCc1c[c]c([N+](=O)[O-])cc1 + [H] | 482.6 |
| acetyl | CCc1ccc(C(C)=O)cc1 | CCc1c[c]c(C(C)=O)cc1 + [H] | 467.0 |
| cyano | CCc1ccc(C#N)cc1 | CCc1c[c]c(C#N)cc1 + [H] | 478.2 |
| trifluoromethyl | CCc1ccc(C(F)(F)F)cc1 | CCc1c[c]c(C(F)(F)F)cc1 + [H] | 476.5 |
| methyl | CCc1ccc(C)cc1 | CCc1c[c]c(C)cc1 + [H] | 469.9 |
| acetoxy | CCc1ccc(OC(C)=O)cc1 | CCc1c[c]c(OC(C)=O)cc1 + [H] | 475.5 |
| methoxy | CCc1ccc(OC)cc1 | CCc1c[c]c(OC)cc1 + [H] | 470.1 |
| fluoro | CCc1ccc(F)cc1 | CCc1c[c]c(F)cc1 + [H] | 481.0 |
| tert-butyl | CCc1ccc(C(C)(C)C)cc1 | CCc1c[c]c(C(C)(C)C)cc1 + [H] | 465.0 |
| ethynyl | C#Cc1ccc(CC)cc1 | C#Cc1[c]cc(CC)cc1 + [H] | 475.9 |
| formyl | CCc1ccc(C=O)cc1 | CCc1c[c]c(C=O)cc1 + [H] | 473.5 |
| methylsulfonyl | CCc1ccc(S(C)(=O)=O)cc1 | CCc1c[c]c(S(C)(=O)=O)cc1 + [H] | 478.1 |
| carbamoyl | CCc1ccc(C(N)=O)cc1 | CCc1c[c]c(C(N)=O)cc1 + [H] | 462.7 |
| aminomethyl | CCc1ccc(CN)cc1 | CCc1c[c]c(CN)cc1 + [H] | 469.5 |
| carboxy | CCc1ccc(C(=O)O)cc1 | CCc1c[c]c(C(=O)O)cc1 + [H] | 475.5 |
| benzyl | CCc1ccc(Cc2ccccc2)cc1 | CCc1c[c]c(Cc2ccccc2)cc1 + [H] | 470.5 |
| isopropyl | CCc1ccc(C(C)C)cc1 | CCc1c[c]c(C(C)C)cc1 + [H] | 467.6 |
| dimethylamino | CCc1ccc(N(C)C)cc1 | CCc1c[c]c(N(C)C)cc1 + [H] | 464.4 |
| methoxycarbonyl | CCc1ccc(C(=O)OC)cc1 | CCc1c[c]c(C(=O)OC)cc1 + [H] | 474.9 |
| H | CCc1ccccc1 | CCc1c[c]ccc1 + [H] | 470.4 |
| vinyl | C=Cc1ccc(CC)cc1 | C=Cc1[c]cc(CC)cc1 + [H] | 468.6 |
| phenyl | CCc1ccc(-c2ccccc2)cc1 | CCc1c[c]c(-c2ccccc2)cc1 + [H] | 470.0 |
| ethyl | CCc1ccc(CC)cc1 | CCc1[c]cc(CC)cc1 + [H] | 469.9 |

| substituent | molecule | product | bond dissociation enthalpy (kJ/mol) |
| --- | --- | --- | --- |
| cyano | CSCC(=O)CC(O)C#N | CSC[C]=O + [CH2]C(O)C#N | 366.1 |
| 4-nitrophenyl | CSCC(=O)CC(O)c1ccc([N+](=O)[O-])cc1 | CSC[C]=O + [CH2]C(O)c1ccc([N+](=O)[O-])cc1 | 370.4 |
| silyl | CSCC(=O)CC(O)[SiH3] | CSC[C]=O + [CH2]C(O)[SiH3] | 355.0 |
| nitro | CSCC(=O)CC(O)[N+](=O)[O-] | CSC[C]=O + [CH2]C(O)[N+](=O)[O-] | 365.4 |
| ethyl | CCC(O)CC(=O)CSC | [CH2]C(O)CC + CSC[C]=O | 367.7 |
| H | CSCC(=O)CCO | CSC[C]=O + [CH2]CO | 365.0 |

## Proton affinity

| substituent | molecule | product | proton affinity (kJ/mol) |
| --- | --- | --- | --- |
| vinyl | C=Cc1ccnc(COC)n1 | C=Cc1cc[nH+]c(COC)n1 | 966.0 |
| H | COCc1ncccn1 | COCc1nccc[nH+]1 | 945.2 |
| chloro | COCc1nccc(Cl)n1 | COCc1nc(Cl)cc[nH+]1 | 933.5 |
| benzyl | COCc1nccc(Cc2ccccc2)n1 | COCc1nc(Cc2ccccc2)cc[nH+]1 | 967.3 |
| isopropenyl | C=C(C)c1ccnc(COC)n1 | C=C(C)c1cc[nH+]c(COC)n1 | 970.7 |
| methoxycarbonyl | COCc1nccc(C(=O)OC)n1 | COCc1nc(C(=O)OC)cc[nH+]1 | 940.3 |